Bond dissociation enthalpy by substituent (computed, gas phase, 298.15 K, from a machine-learned potential, ±0.6 kcal/mol)

substituent: molecule; product; bond dissociation enthalpy (kcal/mol)
- 4-methoxyphenyl: COc1ccc(CCC(Br)c2ccco2)cc1; COc1ccc([CH]CC(Br)c2ccco2)cc1 + [H]; 89.2
- dimethylphosphino: CP(C)CCC(Br)c1ccco1; CP(C)[CH]CC(Br)c1ccco1 + [H]; 94.9
- 2-oxopropyl: CC(=O)CCCC(Br)c1ccco1; CC(=O)C[CH]CC(Br)c1ccco1 + [H]; 97.8
- methyl: CCCC(Br)c1ccco1; C[CH]CC(Br)c1ccco1 + [H]; 98.9
- methoxymethyl: COCCCC(Br)c1ccco1; COC[CH]CC(Br)c1ccco1 + [H]; 99.5
- H: CCC(Br)c1ccco1; [CH2]CC(Br)c1ccco1 + [H]; 101.9

- isopropenyl: C=C(C)CNC(=O)C(N)Oc1ccccc1; C=C(C)[CH]NC(=O)C(N)Oc1ccccc1 + [H]; 81.8
- carbamoyl: NC(=O)CNC(=O)C(N)Oc1ccccc1; NC(=O)[CH]NC(=O)C(N)Oc1ccccc1 + [H]; 86.9
- methyl: CCNC(=O)C(N)Oc1ccccc1; C[CH]NC(=O)C(N)Oc1ccccc1 + [H]; 92.9
- acetamido: CC(=O)NCNC(=O)C(N)Oc1ccccc1; CC(=O)N[CH]NC(=O)C(N)Oc1ccccc1 + [H]; 93.3
- cyclobutyl: NC(Oc1ccccc1)C(=O)NCC1CCC1; NC(Oc1ccccc1)C(=O)N[CH]C1CCC1 + [H]; 93.5
- H: CNC(=O)C(N)Oc1ccccc1; [CH2]NC(=O)C(N)Oc1ccccc1 + [H]; 93.7